**Calculated conformers of COC(=O)CNc1cccc(C#N)c1 (gas phase, atoms numbered as in the SMILES, hydrogens last, from a machine-learned potential, ±0.004 eV)**

| conformer | shape | energy above the lowest (eV) |
| --- | --- | --- |
| 1 | C1-O2-C3-O4 0°; O2-C3-C5-N6 -171°; C3-C5-N6-C7 -164°; C5-N6-C7-C8 165° | 0.000 |
| 2 | C1-O2-C3-O4 -1°; O2-C3-C5-N6 170°; C3-C5-N6-C7 164°; C5-N6-C7-C8 17° | 0.014 |
| 3 | C1-O2-C3-O4 -1°; O2-C3-C5-N6 157°; C3-C5-N6-C7 -63°; C5-N6-C7-C8 165° | 0.043 |
| 4 | C1-O2-C3-O4 1°; O2-C3-C5-N6 -158°; C3-C5-N6-C7 63°; C5-N6-C7-C8 21° | 0.059 |